Conformers (computed, isolated molecules, atoms numbered as in the SMILES, hydrogens last, ±0.4 kJ/mol):

c1csc(/N=N/c2c[nH]cn2)c1:

conformer,shape,relative energy (kJ/mol)
1,S3-C4-N5-N6 -1°; N5-N6-C7-C8 180°,0.00
2,S3-C4-N5-N6 -179°; N5-N6-C7-C8 -179°,12.20

OCC[C@@H]1CCC[C@H](Oc2nnno2)C1:

conformer,shape,relative energy (kJ/mol)
1,H16-O1-C2-C3 -176°; O1-C2-C3-C4 -56°; C2-C3-C4-C5 -60°; C7-C8-O9-C10 158°; C8-O9-C10-N11 -3°; C3 on C4 equatorial; O9 on C8 equatorial,0.00
2,H16-O1-C2-C3 -180°; O1-C2-C3-C4 -78°; C2-C3-C4-C5 -173°; C7-C8-O9-C10 158°; C8-O9-C10-N11 -2°; C3 on C4 equatorial; O9 on C8 equatorial,3.07
3,H16-O1-C2-C3 177°; O1-C2-C3-C4 77°; C2-C3-C4-C5 -64°; C7-C8-O9-C10 80°; C8-O9-C10-N11 2°; C3 on C4 equatorial; O9 on C8 equatorial,4.68
4,H16-O1-C2-C3 -67°; O1-C2-C3-C4 -73°; C2-C3-C4-C5 -173°; C7-C8-O9-C10 80°; C8-O9-C10-N11 2°; C3 on C4 equatorial; O9 on C8 equatorial,5.17
5,H16-O1-C2-C3 67°; O1-C2-C3-C4 75°; C2-C3-C4-C5 -63°; C7-C8-O9-C10 80°; C8-O9-C10-N11 2°; C3 on C4 equatorial; O9 on C8 equatorial,5.71

CP(C)CCc1nc(/N=N\c2nnon2)ns1:

conformer,shape,relative energy (kJ/mol)
1,C1-P2-C4-C5 98°; P2-C4-C5-C6 -65°; C4-C5-C6-N7 -80°; N7-C8-N9-N10 33°; N9-N10-C11-N12 54°,0.00
2,C1-P2-C4-C5 75°; P2-C4-C5-C6 177°; C4-C5-C6-N7 -57°; N7-C8-N9-N10 41°; N9-N10-C11-N12 49°,1.99

NCc1ncc(-c2ccccc2)cn1:

conformer,shape,relative energy (kJ/mol)
1,H15-N1-C2-C3 -49°; N1-C2-C3-N4 38°; C5-C6-C7-C8 40°,0.00
2,H15-N1-C2-C3 -47°; N1-C2-C3-N4 -150°; C5-C6-C7-C8 -38°,2.53

CC(C)(C)c1ccc2cc(Cl)oc2c1:

conformer,shape,relative energy (kJ/mol)
1,C1-C2-C5-C6 180°,0.00
2,C1-C2-C5-C6 0°,1.51

NC(=O)CNS(=O)(=O)c1cccc(F)c1:

conformer,shape,relative energy (kJ/mol)
1,H16-N1-C2-O3 -2°; N1-C2-C4-N5 -166°; C2-C4-N5-S6 98°; C4-N5-S6-O7 54°; N5-S6-C9-C10 99°,0.00
2,H16-N1-C2-O3 -165°; N1-C2-C4-N5 -11°; C2-C4-N5-S6 -92°; C4-N5-S6-O7 52°; N5-S6-C9-C10 94°,1.64
3,H16-N1-C2-O3 165°; N1-C2-C4-N5 -39°; C2-C4-N5-S6 93°; C4-N5-S6-O7 -36°; N5-S6-C9-C10 -111°; hydrogen bond N1-H···O7 2.03 Å,2.79
4,H16-N1-C2-O3 -7°; N1-C2-C4-N5 41°; C2-C4-N5-S6 -94°; C4-N5-S6-O7 33°; N5-S6-C9-C10 -78°; hydrogen bond N1-H···O7 2.06 Å,2.86